A relaxed molecule: calculated positions (Å); atoms in the order of the SMILES, hydrogens last

**C[C@](O)(C#N)c1cccs1**

{"atoms": ["C", "C", "O", "C", "N", "C", "C", "C", "C", "S", "H", "H", "H", "H", "H", "H", "H"],
 "positions": [[0.723, -2.086, -0.092], [-0.359, -1.115, 0.361], [-0.579, -1.393, 1.734], [-1.6, -1.379, -0.408], [-2.57, -1.581, -1.006], [0.035, 0.324, 0.143], [-0.5, 1.238, -0.721], [0.164, 2.495, -0.664], [1.182, 2.503, 0.244], [1.345, 0.995, 1.036], [1.626, -1.894, 0.483], [0.394, -3.107, 0.086], [0.932, -1.948, -1.15], [-1.188, -0.734, 2.082], [-1.335, 1.017, -1.368], [-0.109, 3.35, -1.262], [1.838, 3.317, 0.501]]}